## Geometry and vibrations, calculated (isolated molecules, Å, at the energy minimum)

### N[C@H](Cc1ccncc1)[N+](=O)[O-], C7H9N3O2

21
N[C@H](Cc1ccncc1)[N+](=O)[O-]
N -0.3818 0.8373 2.1209
C 0.8108 1.0596 1.4031
C 0.5664 1.3485 -0.0777
C -0.1800 0.2404 -0.7655
C 0.4908 -0.8489 -1.3153
C -0.2456 -1.8687 -1.9054
N -1.5786 -1.8750 -1.9839
C -2.2152 -0.8262 -1.4581
C -1.5702 0.2422 -0.8462
N 1.7951 -0.1381 1.4661
O 2.9072 0.0545 0.9982
O 1.4038 -1.1811 1.9558
H -0.9024 0.0587 1.7396
H -0.2060 0.6498 3.0969
H 1.3915 1.8643 1.8475
H -0.0061 2.2733 -0.1209
H 1.5295 1.5139 -0.5555
H 1.5710 -0.9067 -1.2889
H 0.2594 -2.7232 -2.3365
H -3.2950 -0.8407 -1.5302
H -2.1446 1.0660 -0.4440

Vibrational wavenumbers, cm⁻¹: 40, 54, 72, 101, 207, 256, 310, 328, 386, 393, 425, 500, 508, 594, 629, 678, 744, 772, 804, 834, 857, 877, 894, 944, 979, 985, 1007, 1009, 1094, 1108, 1157, 1187, 1239, 1247, 1264, 1295, 1322, 1373, 1376, 1396, 1422, 1448, 1487, 1532, 1609, 1614, 1649, 1680, 3079, 3120, 3137, 3173, 3176, 3191, 3194, 3528, 3615
Zero-point energy: 436 kJ/mol
Entropy at 298.15 K (vibrations below 60 cm^-1 counted as 60): 428.2 J/(mol K)
Rotational constants (GHz): 1.722, 0.683, 0.600

### N[C@H](Cl)CO, C2H6ClNO

11
N[C@H](Cl)CO
N -0.4657 0.8164 -1.1594
C 0.4901 0.4710 -0.1908
Cl 1.7084 -0.8183 -0.7756
C -0.1657 -0.1081 1.0464
O -0.9451 -1.2414 0.7331
H -1.1039 0.0522 -1.3317
H -0.0566 1.1317 -2.0246
H 1.1315 1.3126 0.0500
H -0.8502 0.6376 1.4463
H 0.5976 -0.3348 1.7914
H -0.3404 -1.9188 0.4149

Vibrational wavenumbers, cm⁻¹: 142, 236, 340, 355, 412, 436, 555, 696, 804, 905, 998, 1072, 1151, 1202, 1259, 1287, 1397, 1417, 1445, 1503, 1661, 3056, 3122, 3137, 3536, 3636, 3800
Zero-point energy: 237 kJ/mol
Entropy at 298.15 K (vibrations below 60 cm^-1 counted as 60): 319.6 J/(mol K)
Rotational constants (GHz): 5.150, 3.170, 2.403

### N[C@H](Cl)Cc1ccc(F)cc1, C8H9ClFN

20
N[C@H](Cl)Cc1ccc(F)cc1
N 1.3127 -1.6300 -1.4597
C 1.9349 -0.3788 -1.2531
Cl 2.9883 -0.3379 0.2683
C 0.9268 0.7620 -1.1759
C -0.1437 0.5633 -0.1389
C -1.3141 -0.1295 -0.4515
C -2.2983 -0.3496 0.5064
C -2.0944 0.1418 1.7817
F -3.0405 -0.0604 2.7136
C -0.9546 0.8437 2.1289
C 0.0189 1.0485 1.1593
H 1.9885 -2.3750 -1.5421
H 0.6712 -1.8520 -0.7101
H 2.6544 -0.1905 -2.0431
H 1.4698 1.6860 -0.9872
H 0.4706 0.8336 -2.1646
H -1.4594 -0.5003 -1.4575
H -3.2084 -0.8826 0.2755
H -0.8415 1.2178 3.1353
H 0.9189 1.5898 1.4146

Vibrational wavenumbers, cm⁻¹: 46, 70, 93, 178, 241, 328, 362, 370, 398, 425, 432, 446, 510, 576, 636, 646, 722, 782, 826, 837, 846, 868, 934, 958, 962, 981, 1036, 1112, 1148, 1178, 1179, 1235, 1259, 1266, 1275, 1322, 1344, 1379, 1430, 1451, 1482, 1554, 1643, 1660, 1669, 3056, 3117, 3131, 3185, 3196, 3216, 3218, 3520, 3614
Zero-point energy: 415 kJ/mol
Entropy at 298.15 K (vibrations below 60 cm^-1 counted as 60): 417.0 J/(mol K)
Rotational constants (GHz): 1.963, 0.518, 0.466

### N[C@H](F)CCC(=O)O, C4H8FNO2

16
N[C@H](F)CCC(=O)O
N 0.8582 -0.6334 -1.3434
C 1.0238 0.7105 -0.9463
F 2.3718 1.1244 -0.9993
C 0.5501 0.9535 0.4699
C -0.8996 0.5444 0.6722
C -1.0631 -0.9368 0.8794
O -0.2227 -1.6834 1.3108
O -2.3081 -1.3474 0.5747
H 1.1968 -0.7955 -2.2795
H 1.2949 -1.2775 -0.6986
H 0.5037 1.3548 -1.6558
H 0.6776 2.0119 0.6874
H 1.1911 0.3949 1.1522
H -1.3069 1.0203 1.5665
H -1.5308 0.8517 -0.1607
H -2.3369 -2.2924 0.7705

Vibrational wavenumbers, cm⁻¹: 46, 82, 123, 240, 258, 356, 403, 442, 514, 524, 556, 628, 676, 799, 824, 865, 954, 987, 1026, 1071, 1140, 1195, 1207, 1251, 1317, 1341, 1352, 1395, 1436, 1465, 1475, 1493, 1671, 1814, 3056, 3070, 3077, 3110, 3128, 3528, 3628, 3770
Zero-point energy: 343 kJ/mol
Entropy at 298.15 K (vibrations below 60 cm^-1 counted as 60): 377.9 J/(mol K)
Rotational constants (GHz): 4.218, 1.127, 1.062

### N[C@H](F)CF, C2H5F2N

10
N[C@H](F)CF
N -0.4267 -1.2817 -0.1199
C 0.4880 -0.2119 -0.1807
F 1.4451 -0.2603 0.8500
C -0.2215 1.1143 -0.0825
F -1.0631 1.1085 1.0158
H -0.9879 -1.2322 0.7183
H 0.0391 -2.1746 -0.1646
H 1.0559 -0.2565 -1.1096
H -0.8272 1.2755 -0.9718
H 0.4984 1.9189 0.0450

Vibrational wavenumbers, cm⁻¹: 128, 253, 373, 411, 464, 710, 817, 844, 944, 1063, 1091, 1173, 1259, 1305, 1370, 1426, 1471, 1504, 1671, 3080, 3094, 3146, 3542, 3636
Zero-point energy: 208 kJ/mol
Entropy at 298.15 K (vibrations below 60 cm^-1 counted as 60): 306.3 J/(mol K)
Rotational constants (GHz): 7.131, 4.199, 3.391

### N[C@H](F)Cc1ccc(F)cc1, C8H9F2N

20
N[C@H](F)Cc1ccc(F)cc1
N 2.4392 -0.3726 0.4878
C 1.7492 0.3160 1.5069
F 1.1303 -0.5723 2.4191
C 0.6643 1.2264 0.9561
C -0.2998 0.5125 0.0487
C -0.1568 0.5861 -1.3362
C -1.0231 -0.0918 -2.1883
C -2.0361 -0.8461 -1.6289
F -2.8822 -1.5016 -2.4412
C -2.2117 -0.9465 -0.2603
C -1.3361 -0.2624 0.5732
H 3.1570 -0.9739 0.8629
H 1.8092 -0.9180 -0.0843
H 2.4600 0.8824 2.1060
H 0.1368 1.6621 1.8038
H 1.1544 2.0348 0.4145
H 0.6419 1.1819 -1.7571
H -0.9249 -0.0343 -3.2618
H -3.0180 -1.5467 0.1339
H -1.4536 -0.3359 1.6451

Vibrational wavenumbers, cm⁻¹: 44, 76, 89, 183, 266, 351, 371, 407, 424, 432, 444, 466, 523, 644, 654, 720, 779, 810, 833, 838, 852, 879, 942, 960, 978, 1001, 1036, 1113, 1152, 1179, 1198, 1233, 1266, 1273, 1321, 1343, 1368, 1384, 1448, 1455, 1483, 1554, 1643, 1660, 1670, 3064, 3098, 3117, 3185, 3197, 3217, 3217, 3528, 3624
Zero-point energy: 419 kJ/mol
Entropy at 298.15 K (vibrations below 60 cm^-1 counted as 60): 408.4 J/(mol K)
Rotational constants (GHz): 2.508, 0.602, 0.556